## Calculated conformers of CS(=O)(=O)c1cccc(CCC(=O)O)c1 (gas phase, atoms numbered as in the SMILES, hydrogens last, ±0.4 kJ/mol)

conformer,shape,energy above the lowest (kJ/mol)
1,C1-S2-C5-C6 -89°; C8-C9-C10-C11 -95°; C9-C10-C11-C12 72°; C10-C11-C12-O13 21°; C11-C12-O14-H26 -178°,0.00
2,C1-S2-C5-C6 104°; C8-C9-C10-C11 -76°; C9-C10-C11-C12 -67°; C10-C11-C12-O13 -17°; C11-C12-O14-H26 178°,0.38
3,C1-S2-C5-C6 -89°; C8-C9-C10-C11 97°; C9-C10-C11-C12 -70°; C10-C11-C12-O13 -24°; C11-C12-O14-H26 177°,0.55
4,C1-S2-C5-C6 -91°; C8-C9-C10-C11 -91°; C9-C10-C11-C12 179°; C10-C11-C12-O13 -1°; C11-C12-O14-H26 180°,2.98
5,C1-S2-C5-C6 100°; C8-C9-C10-C11 93°; C9-C10-C11-C12 74°; C10-C11-C12-O13 25°; C11-C12-O14-H26 -178°,3.01